Conformers, calculated (isolated molecules, atoms numbered as in the SMILES, hydrogens last, ±0.4 kJ/mol):

C=C[C@@H]1CCCC[C@@H]1N:

| conformer | shape | energy above the lowest (kJ/mol) |
| --- | --- | --- |
| 1 | C1-C2-C3-C4 7°; C7-C8-N9-H23 65°; C2 on C3 equatorial; N9 on C8 axial | 0.0 |
| 2 | C1-C2-C3-C4 -128°; C7-C8-N9-H23 53°; C2 on C3 axial; N9 on C8 equatorial | 2.9 |
| 3 | C1-C2-C3-C4 -123°; C7-C8-N9-H23 173°; C2 on C3 equatorial; N9 on C8 axial | 4.8 |
| 4 | C1-C2-C3-C4 -17°; C7-C8-N9-H23 56°; C2 on C3 axial; N9 on C8 equatorial | 7.0 |
| 5 | C1-C2-C3-C4 -106°; C7-C8-N9-H23 -175°; C2 on C3 axial; N9 on C8 equatorial | 7.6 |

C=C[C@@H]1CCCC[C@@H]1N(C)C:

| conformer | shape | energy above the lowest (kJ/mol) |
| --- | --- | --- |
| 1 | C1-C2-C3-C4 -101°; C7-C8-N9-C10 57°; C2 on C3 axial; N9 on C8 equatorial | 0.0 |
| 2 | C1-C2-C3-C4 139°; C7-C8-N9-C10 -172°; C2 on C3 axial; N9 on C8 equatorial | 4.0 |
| 3 | C1-C2-C3-C4 -9°; C7-C8-N9-C10 51°; C2 on C3 equatorial; N9 on C8 axial | 8.8 |
| 4 | C1-C2-C3-C4 0°; C7-C8-N9-C10 -31°; C2 on C3 axial; N9 on C8 equatorial | 9.9 |
| 5 | C1-C2-C3-C4 -2°; C7-C8-N9-C10 178°; C2 on C3 axial; N9 on C8 equatorial | 13.1 |

C=C[C@@H]1CCCC[C@H]1N(C)C:

| conformer | shape | energy above the lowest (kJ/mol) |
| --- | --- | --- |
| 1 | C1-C2-C3-C4 -105°; C7-C8-N9-C10 59°; C2 on C3 equatorial; N9 on C8 equatorial | 0.0 |
| 2 | C1-C2-C3-C4 -109°; C7-C8-N9-C10 -150°; C2 on C3 equatorial; N9 on C8 equatorial | 4.5 |
| 3 | C1-C2-C3-C4 115°; C7-C8-N9-C10 61°; C2 on C3 equatorial; N9 on C8 equatorial | 8.0 |
| 4 | C1-C2-C3-C4 -14°; C7-C8-N9-C10 -177°; C2 on C3 axial; N9 on C8 axial | 8.4 |
| 5 | C1-C2-C3-C4 -94°; C7-C8-N9-C10 -81°; C2 on C3 equatorial; N9 on C8 equatorial | 18.6 |